Computed positions (Å) and forces (kJ/mol/Å, ±0.9), a distorted molecule. Atoms in the order of the SMILES, hydrogens last

**CC[C@@H](O)[C@@H](O)Cc1ccc(OC)cc1**

Energy above the relaxed shape: 27.6 kJ/mol

atom x y z Fx Fy Fz
C1 0.917 -1.326 -4.935 0.0 0.6 -1.1
C2 0.769 -0.610 -3.600 -3.4 -1.2 0.1
C3 -0.083 -1.398 -2.626 2.3 0.8 -2.4
O4 0.618 -2.587 -2.298 0.4 0.3 -1.3
C5 -0.439 -0.627 -1.363 0.4 1.1 0.9
O6 -1.219 -1.537 -0.592 -0.8 -0.5 -0.6
C7 0.776 -0.141 -0.573 -0.2 11.3 -11.1
C8 0.367 0.492 0.728 31.0 -138.4 79.8
C9 0.385 -0.313 1.915 -213.3 632.5 2.8
C10 -0.078 0.333 3.118 57.2 -121.3 -82.7
C11 -0.510 1.654 3.134 11.2 -19.7 -23.1
O12 -0.953 2.307 4.241 0.7 -4.5 1.4
C13 -0.992 1.568 5.446 -2.5 1.0 1.9
C14 -0.502 2.399 1.952 -2.2 2.6 4.1
C15 -0.074 1.821 0.772 3.1 -22.5 20.5
H16 1.372 -2.304 -4.794 -0.8 0.3 0.2
H17 -0.057 -1.470 -5.406 1.3 -0.4 0.5
H18 1.539 -0.753 -5.620 0.3 -0.1 0.0
H19 0.312 0.372 -3.749 0.4 -0.4 0.4
H20 1.751 -0.450 -3.154 1.1 0.1 0.1
H21 -1.032 -1.657 -3.113 -0.4 -0.3 0.1
H22 0.094 -3.027 -1.622 -1.2 -0.6 1.7
H23 -1.054 0.236 -1.646 0.5 -0.5 -0.2
H24 -1.340 -1.156 0.283 0.1 0.0 0.0
H25 1.320 0.585 -1.178 0.0 -1.9 -2.7
H26 1.436 -0.990 -0.395 -0.5 0.8 -1.2
H27 0.705 -1.256 1.914 116.3 -340.9 -0.4
H28 -0.065 -0.264 4.016 -5.3 7.7 14.6
H29 -1.388 2.242 6.198 0.5 0.2 -0.6
H30 0.006 1.239 5.740 1.5 -0.4 -0.4
H31 -1.647 0.699 5.355 0.4 0.5 -0.1
H32 -0.834 3.427 1.988 0.2 -1.2 -0.8
H33 -0.073 2.411 -0.136 1.9 -5.0 -0.3